## Electron affinities of radicals, calculated (isolated molecules, 298.15 K, ±2 kJ/mol)

| radical | anion | electron affinity (kJ/mol) |
| --- | --- | --- |
| [CH2]C(=O)Nc1cncc(N(C)C)c1 | [CH2-]C(=O)Nc1cncc(N(C)C)c1 | 197 |
| CC(=O)[N]c1cncc(N(C)C)c1 | CC(=O)[N-]c1cncc(N(C)C)c1 | 273 |